Geometry, computed (isolated molecules, Å, at the energy minimum):

29
C12H16O
H 3.057 2.368 1.229
C 0.558 -2.122 -0.541
H 3.417 3.992 1.821
H -0.315 -4.741 -3.891
H 2.913 2.733 2.946
C 2.758 3.134 1.944
H 0.383 1.899 2.915
H -2.377 0.980 1.027
C -0.345 -2.518 -1.532
C -1.571 -1.876 -1.642
C -1.337 0.686 1.186
H 1.507 -2.634 -0.473
C 0.371 2.367 1.933
C -0.816 -3.939 -3.360
H 1.038 4.323 2.435
H -1.256 0.339 2.219
C -1.886 -0.843 -0.753
C 0.231 -1.095 0.323
H -1.758 -4.307 -2.950
H -2.847 -0.353 -0.842
C 1.298 3.525 1.734
C -0.437 1.871 0.996
H 0.942 -0.788 1.080
H -2.288 -2.161 -2.396
H 1.160 3.928 0.730
H -1.020 -3.117 -4.050
H -0.444 2.326 0.009
O 0.068 -3.538 -2.334
C -1.003 -0.439 0.236

Structure: CC/C=C/Cc1ccc(OC)cc1

13
C2H5BClNO3
N -0.170 -0.357 -2.003
O 1.623 -0.117 0.786
O 0.067 -0.309 2.534
H 1.691 0.127 -0.143
H 0.864 -0.512 3.029
H -1.815 0.262 0.801
H -0.724 1.394 -0.016
C -0.869 0.351 0.277
Cl -2.073 -1.732 -1.055
B 0.342 -0.051 1.230
O 0.773 0.686 -1.806
C -0.912 -0.462 -0.971
H 1.204 0.721 -2.663

Structure: O/N=C(/Cl)CB(O)O

15
C4H7N3O
C -0.556 -0.307 -0.095
H 2.631 1.441 0.678
N 0.642 0.179 -0.153
C -0.535 1.194 1.452
C -1.142 -1.395 -0.941
C 0.670 1.149 0.839
N -0.261 -1.894 -1.977
H -0.972 1.776 2.238
H -1.436 -2.220 -0.291
O -1.339 0.246 0.845
N 1.810 1.926 1.003
H 0.005 -1.131 -2.586
H 1.939 2.267 1.941
H -2.060 -1.021 -1.395
H 0.603 -2.211 -1.557

Structure: NCc1nc(N)co1

49
C18H27NO2S
H -1.408 -0.969 -1.539
H 1.476 2.785 -0.784
H 3.800 2.094 -1.859
H 0.963 -0.728 2.181
H -0.663 2.466 3.076
C -2.155 1.163 2.287
C -3.124 -0.508 0.661
C 1.016 0.777 -0.951
H 2.300 0.250 1.588
C 2.770 -1.058 -0.709
C -2.880 -2.886 0.982
H -2.698 1.323 3.222
H 3.604 -0.018 -2.889
H -1.402 -1.162 3.496
H 2.687 -2.160 1.144
C 0.481 0.452 0.463
H -2.203 -0.093 -2.869
H 3.248 -1.868 -1.262
N 1.915 1.895 -0.967
H -0.219 0.785 3.175
H -0.400 2.429 0.614
H 1.210 -2.237 0.196
C 1.468 -0.390 1.276
C -3.362 -1.814 0.241
C -1.245 -0.385 -2.441
H -1.803 -3.470 2.746
C 0.140 1.729 1.249
C -2.172 -2.643 2.156
H -3.477 0.326 0.068
H 2.104 0.483 -3.672
H -3.060 -3.901 0.655
H 2.463 2.611 -2.897
O 0.031 1.726 -3.268
C 2.636 0.453 -2.726
H -0.426 -0.145 0.334
H 3.562 -0.378 -0.382
H -0.654 -0.923 -3.174
H 1.088 2.199 1.525
H -2.578 1.853 1.554
H -3.921 -1.992 -0.668
C -1.946 -1.338 2.576
O -1.430 1.917 -1.284
C 1.838 -0.321 -1.666
C 2.776 1.874 -2.159
C -2.409 -0.251 1.831
S -0.463 1.160 -2.040
H 1.181 -1.064 -2.118
C 2.024 -1.574 0.507
C -0.684 1.525 2.521

Structure: CS(=O)(=O)[C@]12NCC[C@H]1CCC[C@H]2CCCc1ccccc1

49
C18H27NO2S
H -2.838 1.127 1.651
H 1.983 -3.062 -1.027
C -0.824 1.341 3.635
H 2.301 0.828 -0.766
C 0.594 -0.983 0.174
H -0.916 -2.440 -0.296
C -2.327 2.091 1.640
C 1.664 -1.512 -3.108
H -2.073 -0.389 3.304
H -1.830 3.591 0.173
H 0.603 -4.095 -1.358
H -0.907 -0.580 4.599
H 3.243 2.272 -0.304
N -0.708 1.829 -0.095
O 1.546 3.296 1.594
H -0.551 3.012 2.334
H -1.337 -3.025 -2.760
C -0.259 -0.253 1.212
C -0.815 -1.675 -4.340
H -1.308 -0.428 0.936
H -2.952 2.816 2.159
C 0.157 -2.420 -0.079
H -1.781 -1.747 -4.820
H 0.312 -3.030 0.812
C -1.982 2.512 0.218
C -1.044 -0.164 3.600
H -1.534 1.824 4.310
C 2.245 1.851 -0.409
S 1.595 1.904 1.237
H -0.252 -1.891 2.591
C -0.562 -2.395 -3.179
H 0.950 -0.656 2.947
H -0.020 -0.303 -5.792
H 0.545 -0.452 -0.781
C -0.935 1.994 2.264
H 2.635 -1.449 -2.631
H 1.625 2.468 -1.050
C -0.078 -0.815 2.621
H 2.194 -0.164 -4.692
H 0.175 1.540 4.033
C 0.175 -0.864 -4.889
H 1.640 -0.971 0.493
H -0.848 1.090 -0.769
C 0.680 -2.322 -2.545
H -2.740 2.248 -0.518
C 0.915 -3.055 -1.251
O 2.367 1.004 2.055
C -0.140 1.290 1.139
C 1.417 -0.787 -4.271

Structure: CS(=O)(=O)[C@]12NCC[C@H]1CCC[C@@H]2CCCc1ccccc1

49
C18H27NO2S
C 1.579 2.158 2.619
C 2.395 1.234 -1.425
C 1.340 -2.161 1.089
H 3.194 -2.143 -1.141
H -0.804 -2.014 1.548
H -3.428 2.268 -1.024
C 2.970 -1.146 -0.757
H -3.852 -3.380 0.510
H 2.069 -0.550 -2.609
C -3.402 -0.019 0.491
H 3.226 1.669 -0.876
H 2.177 -2.274 1.772
C 1.137 1.267 -0.529
H 0.601 1.828 2.948
H -2.660 1.551 -2.432
H -3.242 -3.064 -1.869
C 1.649 -1.158 -0.013
H 1.091 -3.136 0.673
C 1.248 0.199 0.585
C -3.630 -2.392 0.133
C -3.051 0.173 -0.847
H 2.202 1.881 -2.284
H 3.748 -0.062 -2.471
H -1.114 3.018 -1.077
C -3.001 -0.940 -1.686
O 2.542 -0.225 2.884
C 0.131 -1.517 1.804
H 2.212 2.422 3.464
H 0.876 -1.311 -0.777
H 0.259 -1.549 2.883
S 2.428 0.792 1.874
O 3.635 1.303 1.280
H -1.325 1.946 0.286
C -0.163 1.107 -1.334
H -3.450 0.834 1.157
C -3.287 -2.214 -1.202
H 3.790 -0.851 -0.101
H -3.959 -1.417 2.018
H -0.767 0.010 0.766
C -1.304 1.977 -0.807
C -3.689 -1.289 0.980
C 2.816 -0.154 -1.913
H 1.518 2.989 1.924
C -2.673 1.545 -1.340
N 0.045 -0.097 1.357
H 0.030 1.378 -2.376
H -2.732 -0.807 -2.726
H 1.102 2.261 -0.074
H -0.479 0.062 -1.356

Structure: CS(=O)(=O)[C@]12NCC[C@@H]1CCC[C@H]2CCCc1ccccc1